Computed bond lengths and angles (gas phase, atoms numbered as in the SMILES, hydrogens last)

**C=C[C@@H]1C[C@H](OC)[C@@H](OC(=O)c2nnon2)[C@H]1COC=O**

bond     length (Å)
C1=C2    1.332
C2-C3    1.493
C3-C4    1.541
C4-C5    1.537
C5-O6    1.412
O6-C7    1.417
C5-C8    1.536
C8-O9    1.443
O9-C10   1.329
C10=O11  1.199
C10-C12  1.486
C12:N13  1.380
N13:N14  1.249
N14:O15  1.411
O15:N16  1.344
C8-C17   1.520
C17-C18  1.512
C18-O19  1.445
O19-C20  1.334
C20=O21  1.201
C17-C3   1.539
N16:C12  1.300

angle       value (degrees)
C1-C2-C3    124.7
C2-C3-C4    113.4
C2-C3-C17   113.4
C4-C3-C17   102.5
C3-C4-C5    107.1
C4-C5-O6    108.5
C4-C5-C8    105.0
O6-C5-C8    110.7
C5-O6-C7    112.4
C5-C8-O9    109.1
C5-C8-C17   104.3
O9-C8-C17   106.6
C8-O9-C10   115.5
O9-C10-O11  126.7

**C=C[C@@H]1C[C@@H](OC)[C@@]1(OC(F)(F)F)SC**

bond     length (Å)
C1=C2    1.331
C2-C3    1.492
C3-C4    1.555
C4-C5    1.528
C5-O6    1.390
O6-C7    1.417
C5-C8    1.548
C8-O9    1.436
O9-C10   1.347
C10-F11  1.336
C10-F12  1.327
C10-F13  1.329
C8-S14   1.792
S14-C15  1.802
C8-C3    1.565

angle      value (degrees)
C1-C2-C3   123.5
C2-C3-C4   113.1
C2-C3-C8   114.3
C4-C3-C8   87.0
C3-C4-C5   88.5
C4-C5-O6   116.8
C4-C5-C8   88.5
O6-C5-C8   121.4
C5-O6-C7   112.5
C5-C8-O9   110.0
C5-C8-S14  115.9
C5-C8-C3   87.4
O9-C8-S14  115.2
O9-C8-C3   118.2

**C=C[C@@H]1C[C@H](OC)[C@@]1(OC(F)(F)F)SC**

bond     length (Å)
C1=C2    1.333
C2-C3    1.487
C3-C4    1.550
C4-C5    1.526
C5-O6    1.384
O6-C7    1.419
C5-C8    1.570
C8-O9    1.441
O9-C10   1.342
C10-F11  1.339
C10-F12  1.328
C10-F13  1.327
C8-S14   1.786
S14-C15  1.804
C8-C3    1.560

angle      value (degrees)
C1-C2-C3   123.5
C2-C3-C4   118.3
C2-C3-C8   119.6
C4-C3-C8   87.8
C3-C4-C5   88.7
C4-C5-O6   116.0
C4-C5-C8   88.3
O6-C5-C8   120.3
C5-O6-C7   112.8
C5-C8-O9   110.5
C5-C8-S14  116.0
C5-C8-C3   86.8
O9-C8-S14  116.2
O9-C8-C3   104.4

**C=C[C@@H]1C[C@H](OC)[C@]1(OC(F)(F)F)SC**

bond     length (Å)
C1=C2    1.333
C2-C3    1.486
C3-C4    1.551
C4-C5    1.527
C5-O6    1.388
O6-C7    1.419
C5-C8    1.549
C8-O9    1.445
O9-C10   1.335
C10-F11  1.343
C10-F12  1.337
C10-F13  1.323
C8-S14   1.799
S14-C15  1.804
C8-C3    1.566

angle      value (degrees)
C1-C2-C3   123.8
C2-C3-C4   117.9
C2-C3-C8   120.9
C4-C3-C8   86.8
C3-C4-C5   89.0
C4-C5-O6   115.9
C4-C5-C8   88.3
O6-C5-C8   119.3
C5-O6-C7   112.2
C5-C8-O9   116.7
C5-C8-S14  109.0
C5-C8-C3   87.6
O9-C8-S14  106.2
O9-C8-C3   121.1

**C=C[C@@H]1C[C@@H](OC)CC[C@H]1OCc1ccnnc1**

bond     length (Å)
C1=C2    1.332
C2-C3    1.497
C3-C4    1.532
C4-C5    1.525
C5-O6    1.419
O6-C7    1.409
C5-C8    1.518
C8-C9    1.526
C9-C10   1.522
C10-O11  1.419
O11-C12  1.403
C12-C13  1.500
C13:C14  1.377
C14:C15  1.394
C15:N16  1.330
N16:N17  1.335
N17:C18  1.328
C10-C3   1.525
C18:C13  1.397

angle       value (degrees)
C1-C2-C3    124.7
C2-C3-C4    110.5
C2-C3-C10   111.3
C4-C3-C10   109.5
C3-C4-C5    112.0
C4-C5-O6    112.4
C4-C5-C8    110.2
O6-C5-C8    106.5
C5-O6-C7    113.7
C5-C8-C9    111.2
C8-C9-C10   111.2
C9-C10-O11  112.3
C9-C10-C3   111.6
O11-C10-C3  106.4

**C=C[C@@H]1C[C@H](OC)CC[C@@H]1OCc1ccnnc1**

bond     length (Å)
C1=C2    1.332
C2-C3    1.498
C3-C4    1.531
C4-C5    1.516
C5-O6    1.416
O6-C7    1.409
C5-C8    1.523
C8-C9    1.526
C9-C10   1.520
C10-O11  1.430
O11-C12  1.406
C12-C13  1.498
C13:C14  1.376
C14:C15  1.395
C15:N16  1.328
N16:N17  1.336
N17:C18  1.327
C10-C3   1.534
C18:C13  1.398

angle       value (degrees)
C1-C2-C3    124.5
C2-C3-C4    110.7
C2-C3-C10   111.8
C4-C3-C10   110.2
C3-C4-C5    112.0
C4-C5-O6    106.7
C4-C5-C8    110.5
O6-C5-C8    112.8
C5-O6-C7    113.5
C5-C8-C9    110.3
C8-C9-C10   111.8
C9-C10-O11  108.4
C9-C10-C3   111.1
O11-C10-C3  109.8